Geometry (computed, gas phase, Å, at the energy minimum):

13
C6H4N2S
H 0.816 2.037 -1.969
C 0.177 0.506 -0.478
S 2.581 0.570 -1.132
N 2.221 -0.579 -0.044
C -1.767 -0.263 0.664
H 0.753 -2.129 1.651
N -1.071 -1.242 1.335
C 0.211 -1.356 1.120
C 1.036 1.215 -1.308
H -2.822 -0.224 0.890
H -1.826 1.356 -0.719
C -1.218 0.612 -0.226
C 0.908 -0.503 0.214
SMILES: c1cc2csnc2cn1

32
C12H16ClNO2
H -0.518 1.088 0.877
H 4.443 -1.358 -2.784
C 0.592 -0.466 -3.241
H 4.500 0.325 -3.365
H -2.271 -1.054 -0.393
H -1.563 1.805 4.663
C 0.012 0.311 -1.028
C -1.121 0.812 4.710
H -2.566 1.452 2.701
Cl -2.146 1.915 -0.575
C 1.952 -0.389 -2.921
H 4.704 -1.019 -4.509
H 1.671 0.725 0.257
C -2.863 -0.292 1.521
H -0.038 0.901 4.655
H -1.368 0.351 5.663
C 2.340 0.040 -1.658
H 3.382 0.113 -1.385
C 4.191 -0.692 -3.611
C -0.362 -0.122 -2.305
H -3.679 0.276 1.080
C 1.362 0.389 -0.725
O 2.810 -0.750 -3.909
N -2.363 0.471 2.649
H -3.257 -1.236 1.894
C -1.798 -0.585 0.471
H 0.314 -0.794 -4.232
H -1.410 -0.170 -2.569
H -1.077 -1.295 0.881
C -1.009 0.632 0.021
C -1.586 -0.101 3.602
O -1.278 -1.280 3.562
SMILES: COc1ccc([C@@H](Cl)CCNC(C)=O)cc1

20
C6H9NO4
O 0.937 -2.227 -0.025
H 2.654 1.289 0.580
H -2.543 0.245 -1.341
O 3.027 0.506 0.147
H -1.547 1.070 2.006
N 1.488 -1.284 0.526
O 0.808 1.838 -0.078
O 1.636 -1.130 1.717
C -1.717 0.467 -0.665
C -0.401 0.275 -1.431
C 0.765 0.754 -0.610
C -1.648 0.014 1.791
H 2.275 -0.688 -1.312
C -1.767 -0.424 0.538
C 1.988 -0.162 -0.405
H -1.644 -0.670 2.626
H -0.403 0.876 -2.344
H -1.801 1.510 -0.363
H -1.849 -1.490 0.352
H -0.258 -0.767 -1.710
SMILES: C=CCCC(=O)[C@@H](O)[N+](=O)[O-]

25
C10H12N2O
H -2.190 -0.541 -2.401
H 0.872 1.031 1.779
C 1.197 -0.331 -0.566
H -1.346 1.982 1.664
C -0.064 -0.771 -2.566
C -1.213 -0.131 -0.537
H -1.286 1.031 3.148
H -0.102 -1.053 -3.609
H -2.361 -0.871 1.937
H 4.624 0.756 -1.565
C -1.238 -0.491 -1.889
N 3.643 0.038 -0.169
H 2.076 -0.899 -2.439
C 1.160 -0.687 -1.915
H 2.442 -0.639 1.220
N -2.412 0.192 0.100
O 3.704 0.494 -1.491
C -2.433 0.155 1.550
H -3.213 -0.232 -0.337
C 0.012 -0.053 0.139
H -3.377 0.577 1.889
C 2.464 -0.313 0.187
C 0.049 0.338 1.601
C -1.260 0.969 2.061
H 0.253 -0.549 2.209
SMILES: O/N=C\c1cccc2c1CCCN2

24
C8H13NO2
H -0.273 -0.140 3.638
H -0.800 -0.897 -4.696
C 0.093 0.430 -3.325
H 1.170 1.067 1.232
C 0.648 0.075 3.094
H 1.425 -1.892 3.500
H 1.323 0.578 3.787
C 1.302 -1.222 2.645
H -1.300 1.851 -2.513
C 0.106 -0.412 -4.356
C 0.329 0.991 1.923
H 1.015 0.901 -3.005
H 0.118 2.007 2.264
N -0.968 1.101 -0.140
H -0.338 -1.898 1.854
C -1.136 0.774 -2.533
C -0.888 0.548 1.150
H -0.937 -0.786 -0.967
H 1.019 -0.632 -4.890
H -2.004 0.293 -2.989
C -1.013 0.294 -1.121
O 0.589 -1.867 1.600
O -1.770 -0.144 1.610
H 2.292 -1.018 2.237
SMILES: C=CC/C=N/C(=O)CCCO

32
C15H15NS
C 0.478 3.708 1.208
C 1.307 0.232 -0.457
H -1.046 -2.378 -0.129
H 0.425 0.555 2.299
C 0.436 -1.437 -2.109
C 1.781 -0.971 0.352
C 2.316 -2.053 -0.579
H -3.819 1.581 0.451
C -1.619 -1.469 -0.014
H 2.116 0.510 -1.141
H 0.355 4.774 1.288
C -2.009 0.835 -0.429
H -3.148 -2.401 1.171
H -0.022 0.632 -2.094
C 1.423 -2.268 -1.765
H 1.602 -3.148 -2.370
N -3.588 -0.416 0.884
C -2.806 -1.483 0.711
S 1.048 3.009 -0.248
C -3.178 0.720 0.310
H -1.734 1.790 -0.858
H 2.437 -2.993 -0.037
C 0.110 -0.172 -1.364
C 0.258 2.757 2.162
C 0.991 1.415 0.404
C 0.551 1.444 1.699
H 0.945 -1.364 0.936
C -1.192 -0.281 -0.600
H -0.185 -1.671 -2.965
H -0.098 2.983 3.155
H 2.549 -0.661 1.060
H 3.316 -1.778 -0.930
SMILES: C1=C[C@@H](c2ccncc2)[C@@H](c2cccs2)CC1